Calculated tautomers (gas phase, 298.15 K, from a machine-learned potential, ±3 kJ/mol)

tautomer A: tautomer B; ΔH (A to B) (kJ/mol); ΔG (A to B) (kJ/mol); B at equilibrium (%)
O=C1OC(c2ccccc2)CC1[N+](=O)[O-]: O=C1OC(c2ccccc2)CC1=[N+]([O-])O; 21.0; 24.7; <1
O=C1OC(c2ccccc2)CC1[N+](=O)[O-]: O=[N+]([O-])C1=C(O)OC(c2ccccc2)C1; 41.1; 44.0; <1
COC(C)C[N+](=O)[O-]: COC(C)C=[N+]([O-])O; 51.1; 51.3; <1
CC(=O)NCNS(=O)(=O)CC1CC1: C=C(O)NCNS(=O)(=O)CC1CC1; 119.7; 121.7; <1
CC(=O)NCNS(=O)(=O)CC1CC1: CC(O)=NCNS(=O)(=O)CC1CC1; 66.3; 67.5; <1
COc1cccc(S(=O)(=O)c2nn[nH]n2)c1: COc1cccc(S(=O)(=O)c2nnn[nH]2)c1; -3.2; -3.5; 80